Enthalpies of homolysis, computed (isolated molecules, 298.15 K, from a machine-learned potential, ±0.02 eV)

CC=C=C[SiH3]

bond: radicals formed, enthalpy of homolysis (eV)
Si-H: CC=C=C[SiH2] + hydrogen atom ([H]), 3.922
C-H: [CH2]C=C=C[SiH3] + hydrogen atom ([H]), 3.853
C-H: C[C]=C=C[SiH3] + hydrogen atom ([H]), 3.807
C-H: CC=C=[C][SiH3] + hydrogen atom ([H]), 3.585
C-C: methyl radical ([CH3]) + [CH]=C=C[SiH3], 3.491
C-Si: [CH]=C=CC + [SiH3], 3.390

CC=C=C[Si](C)(C)C

C-H: [CH2][Si](C)(C)C=C=CC + hydrogen atom ([H]), 4.392
C-Si: CC=C=C[Si](C)C + methyl radical ([CH3]), 3.961
C-H: [CH2]C=C=C[Si](C)(C)C + hydrogen atom ([H]), 3.840
C-H: C[C]=C=C[Si](C)(C)C + hydrogen atom ([H]), 3.814
C-Si: [CH]=C=CC + C[Si](C)C, 3.630
C-H: CC=C=[C][Si](C)(C)C + hydrogen atom ([H]), 3.564
C-C: methyl radical ([CH3]) + [CH]=C=C[Si](C)(C)C, 3.482

CC=C=Cc1ccc(C)cc1

C-H: CC=C=Cc1[c]cc(C)cc1 + hydrogen atom ([H]), 4.891
C-H: CC=C=Cc1c[c]c(C)cc1 + hydrogen atom ([H]), 4.867
C-C: CC=C=Cc1cc[c]cc1 + methyl radical ([CH3]), 4.486
C-C: [CH]=C=CC + Cc1cc[c]cc1, 4.141
C-H: [CH2]C=C=Cc1ccc(C)cc1 + hydrogen atom ([H]), 3.864
C-H: [CH2]c1ccc(C=C=CC)cc1 + hydrogen atom ([H]), 3.820
C-H: CC=C=[C]c1ccc(C)cc1 + hydrogen atom ([H]), 3.718
C-H: C[C]=C=Cc1ccc(C)cc1 + hydrogen atom ([H]), 3.512
C-C: methyl radical ([CH3]) + [CH]=C=Cc1ccc(C)cc1, 3.191

CC=C=Cc1ccc(N)cc1

C-H: CC=C=Cc1c[c]c(N)cc1 + hydrogen atom ([H]), 4.898
C-H: CC=C=Cc1[c]cc(N)cc1 + hydrogen atom ([H]), 4.890
C-N: CC=C=Cc1cc[c]cc1 + amino radical ([NH2]), 4.519
C-C: [CH]=C=CC + Nc1cc[c]cc1, 4.167
C-H: [CH2]C=C=Cc1ccc(N)cc1 + hydrogen atom ([H]), 3.859
N-H: CC=C=Cc1ccc([NH])cc1 + hydrogen atom ([H]), 3.834
C-H: CC=C=[C]c1ccc(N)cc1 + hydrogen atom ([H]), 3.695
C-H: C[C]=C=Cc1ccc(N)cc1 + hydrogen atom ([H]), 3.488
C-C: methyl radical ([CH3]) + [CH]=C=Cc1ccc(N)cc1, 3.153